Proton affinities (computed, isolated molecules, 298.15 K, machine-learned potential, ±2 kJ/mol)

C#CCOc1cccc(OC(C)=O)c1

| ion formed | atom | proton affinity (kJ/mol) |
| --- | --- | --- |
| C#CCOc1cccc(OC(C)=[OH+])c1 | O | 850 |
| C#CC[OH+]c1cccc(OC(C)=O)c1 | O | 791 |
| C#CCOc1cccc([OH+]C(C)=O)c1 | O | 770 |

C#CCOc1cccc(S(C)(=O)=O)c1

| ion formed | atom | proton affinity (kJ/mol) |
| --- | --- | --- |
| C#CCOc1cccc(S(C)(=O)=[OH+])c1 | O | 835 |
| C#CC[OH+]c1cccc(S(C)(=O)=O)c1 | O | 759 |

C#Cc1cccc(OCBr)c1

| ion formed | atom | proton affinity (kJ/mol) |
| --- | --- | --- |
| C#Cc1cccc([OH+]CBr)c1 | O | 747 |

C#Cc1cccc(OCC(=O)O)c1

| ion formed | atom | proton affinity (kJ/mol) |
| --- | --- | --- |
| C#Cc1cccc(OCC(O)=[OH+])c1 | O | 812 |
| C#Cc1cccc([OH+]CC(=O)O)c1 | O | 800 |
| C#Cc1cccc(OCC(=O)[OH2+])c1 | O | 727 |

C#Cc1cccc(OCC(=O)OC)c1

| ion formed | atom | proton affinity (kJ/mol) |
| --- | --- | --- |
| C#Cc1cccc(OCC(=[OH+])OC)c1 | O | 841 |
| C#Cc1cccc([OH+]CC(=O)OC)c1 | O | 817 |
| C#Cc1cccc(OCC(=O)[OH+]C)c1 | O | 761 |

C#Cc1cccc(OCC(C)=O)c1

| ion formed | atom | proton affinity (kJ/mol) |
| --- | --- | --- |
| C#Cc1cccc(OCC(C)=[OH+])c1 | O | 835 |
| C#Cc1cccc([OH+]CC(C)=O)c1 | O | 819 |

C#Cc1cccc(OCC(N)=O)c1

| ion formed | atom | proton affinity (kJ/mol) |
| --- | --- | --- |
| C#Cc1cccc(OCC(N)=[OH+])c1 | O | 868 |

C#Cc1cccc(OCC=O)c1

| ion formed | atom | proton affinity (kJ/mol) |
| --- | --- | --- |
| C#Cc1cccc([OH+]CC=O)c1 | O | 795 |
| C#Cc1cccc(OCC=[OH+])c1 | O | 795 |

C#Cc1cccc(OCCN)c1

| ion formed | atom | proton affinity (kJ/mol) |
| --- | --- | --- |
| C#Cc1cccc(OCC[NH3+])c1 | N | 918 |

C#Cc1cccc(OCCO)c1

| ion formed | atom | proton affinity (kJ/mol) |
| --- | --- | --- |
| C#Cc1cccc([OH+]CCO)c1 | O | 817 |
| C#Cc1cccc(OCC[OH2+])c1 | O | 797 |

C#Cc1cccc(OCCl)c1

| ion formed | atom | proton affinity (kJ/mol) |
| --- | --- | --- |
| C#Cc1cccc([OH+]CCl)c1 | O | 747 |

C#Cc1cccc(OCF)c1

| ion formed | atom | proton affinity (kJ/mol) |
| --- | --- | --- |
| C#Cc1cccc([OH+]CF)c1 | O | 744 |